Calculated isomers (gas phase, 298.15 K)

C11H13ClN4O4S3 (±0.014 eV):

| isomer | enthalpy above the lowest of these (eV) |
| --- | --- |
| C[C@H]([C@](CCl)(c1nnsn1)S(=O)(=O)c1ccccc1)S(N)(=O)=O | 0.000 |
| C[C@H]([C@@](CCl)(c1nnsn1)S(=O)(=O)c1ccccc1)S(N)(=O)=O | 0.042 |

C11H24N2OSSi (±0.03 eV):

| isomer | enthalpy above the lowest of these (eV) |
| --- | --- |
| C[Si](C)(C)N(N)[C@H]1OCC[C@H]2CSCC[C@@H]21 | 0.000 |
| C=C[C@H]1C[C@@H]([Si](C)(C)CN(C)C)N[C@H](O)S1 | 1.093 |

C4H8O2 (±0.007 eV):

| isomer | enthalpy above the lowest of these (eV) |
| --- | --- |
| CC[C@H]1O[C@@H]1O | 0.000 |
| CC[C@H]1O[C@H]1O | 0.029 |